## Calculated tautomers (gas phase, 298.15 K, ±0.6 kcal/mol)

tautomer A                   tautomer B                                        ΔH (A to B) (kcal/mol)  ΔG (A to B) (kcal/mol)
NC(NO)c1nnn[nH]1             NC(NO)c1nn[nH]n1                                  1.5                     1.4
C=C1C=Cc2ccc(C(N)=O)cc2N1    Cc1ccc2ccc(C(N)=O)cc2n1                           -15.0                   -15.6
C=C1C=Cc2ccc(C(=N)O)cc2N1    Cc1ccc2ccc(C(N)=O)cc2n1                           -26.5                   -27.3
Cc1ccc2ccc(C(=N)O)cc2n1      Cc1ccc2ccc(C(N)=O)cc2n1                           -11.8                   -12.1
C=C(O)OC1CC(C2CC2)CC=C1O     CC(=O)OC1CC(C2CC2)CCC1=O                          -36.1                   -36.6
C=C(O)OC1=C(O)CCC(C2CC2)C1   CC(=O)OC1CC(C2CC2)CCC1=O                          -35.2                   -35.4
C=C(O)OC1CC(C2CC2)CCC1=O     CC(=O)OC1CC(C2CC2)CCC1=O                          -26.3                   -27.2
CC(=O)OC1=C(O)CCC(C2CC2)C1   CC(=O)OC1CC(C2CC2)CCC1=O                          -9.6                    -9.2
CC=Cc1cccc(C(=N)O)c1         CC=Cc1cccc(C(N)=O)c1                              -11.4                   -11.7
C=C(O)OOCOc1ccccc1           CC(=O)OOCOc1ccccc1                                -22.2                   -23.2
N=C1C=CC(=C2C=CC=CN2)C=C1    Nc1ccc(-c2ccccn2)cc1 (2-(4-aminophenyl)pyridine)  -33.0                   -32.8
N=C1C=CC(c2ccccn2)C=C1       Nc1ccc(-c2ccccn2)cc1 (2-(4-aminophenyl)pyridine)  -27.8                   -27.7
N=C(O)c1cc([N+](=O)[O-])no1  NC(=O)c1cc([N+](=O)[O-])no1                       -12.1                   -12.6
OC1=CCC(Cl)CC1c1ccccc1       O=C1CCC(Cl)CC1c1ccccc1                            -8.8                    -8.7
OC1=C(c2ccccc2)CC(Cl)CC1     O=C1CCC(Cl)CC1c1ccccc1                            -4.9                    -4.8
C=C(O)CC=C(O)OC(C)CCC(=C)O   CC(=O)CCC(=O)OC(C)CCC(C)=O                        -51.6                   -52.6
CC(O)=CC=C(O)OC(C)CC=C(C)O   CC(=O)CCC(=O)OC(C)CCC(C)=O                        -43.4                   -43.5
C=C(O)CCC(C)OC(=O)CCC(C)=O   CC(=O)CCC(=O)OC(C)CCC(C)=O                        -13.3                   -13.5
CC(O)=CCC(=O)OC(C)CC=C(C)O   CC(=O)CCC(=O)OC(C)CCC(C)=O                        -21.6                   -22.2
C=C(O)NN1CCC(CO)C1           CC(=O)NN1CCC(CO)C1                                -22.9                   -23.3
CC(O)=NN1CCC(CO)C1           CC(=O)NN1CCC(CO)C1                                -5.7                    -6.0
C#CC(N)=C(O)OCS              C#CC(N)C(=O)OCS                                   -17.9                   -17.6
C#CC(=N)C(O)OCS              C#CC(N)C(=O)OCS                                   -17.5                   -17.6
O=CC1N=c2ccc(CO)cc2=N1       O=Cc1nc2ccc(CO)cc2[nH]1                           -35.0                   -34.6
OC=C1N=c2ccc(CO)cc2=N1       O=Cc1nc2ccc(CO)cc2[nH]1                           -23.3                   -23.7
O=Cc1nc2cc(CO)ccc2[nH]1      O=Cc1nc2ccc(CO)cc2[nH]1                           0.0                     0.0